Calculated conformers (isolated molecules, atoms numbered as in the SMILES, hydrogens last, ±0.1 kcal/mol)

O=C(Nc1ccccc1)Nc1ccc2nonc2c1:

conformer: shape | ΔE (kcal/mol)
1: O1-C2-N3-C4 -175°; C2-N3-C4-C5 -62°; O1-C2-N10-C11 -2°; C2-N10-C11-C12 177° | 0.00
2: O1-C2-N3-C4 -176°; C2-N3-C4-C5 124°; O1-C2-N10-C11 3°; C2-N10-C11-C12 -30° | 0.54
3: O1-C2-N3-C4 0°; C2-N3-C4-C5 -19°; O1-C2-N10-C11 0°; C2-N10-C11-C12 171° | 1.07
4: O1-C2-N3-C4 3°; C2-N3-C4-C5 6°; O1-C2-N10-C11 -4°; C2-N10-C11-C12 40° | 1.29
5: O1-C2-N3-C4 4°; C2-N3-C4-C5 10°; O1-C2-N10-C11 -162°; C2-N10-C11-C12 -158° | 1.51

O=C(Nc1ccccc1)Nc1cccc2ccccc12:

1: O1-C2-N3-C4 -7°; C2-N3-C4-C5 -173°; O1-C2-N10-C11 -167°; C2-N10-C11-C12 105° | 0.00
2: O1-C2-N3-C4 0°; C2-N3-C4-C5 -6°; O1-C2-N10-C11 -167°; C2-N10-C11-C12 -79° | 0.33
3: O1-C2-N3-C4 0°; C2-N3-C4-C5 13°; O1-C2-N10-C11 170°; C2-N10-C11-C12 72° | 0.38
4: O1-C2-N3-C4 -2°; C2-N3-C4-C5 173°; O1-C2-N10-C11 -175°; C2-N10-C11-C12 -65° | 0.39
5: O1-C2-N3-C4 179°; C2-N3-C4-C5 -54°; O1-C2-N10-C11 -6°; C2-N10-C11-C12 12° | 1.15

O=C(Nc1ccccc1)Nc1cccc2ccncc12:

1: O1-C2-N3-C4 178°; C2-N3-C4-C5 -124°; O1-C2-N10-C11 6°; C2-N10-C11-C12 -4° | 0.00
2: O1-C2-N3-C4 171°; C2-N3-C4-C5 66°; O1-C2-N10-C11 3°; C2-N10-C11-C12 7° | 0.01
3: O1-C2-N3-C4 8°; C2-N3-C4-C5 167°; O1-C2-N10-C11 168°; C2-N10-C11-C12 -108° | 0.55
4: O1-C2-N3-C4 -5°; C2-N3-C4-C5 176°; O1-C2-N10-C11 170°; C2-N10-C11-C12 -45° | 0.62
5: O1-C2-N3-C4 0°; C2-N3-C4-C5 0°; O1-C2-N10-C11 0°; C2-N10-C11-C12 0° | 1.43

O=C(Nc1ccccc1)Nc1cccc2ncnnc12:

1: O1-C2-N3-C4 0°; C2-N3-C4-C5 171°; O1-C2-N10-C11 1°; C2-N10-C11-C12 -6° | 0.00
2: O1-C2-N3-C4 174°; C2-N3-C4-C5 -121°; O1-C2-N10-C11 3°; C2-N10-C11-C12 0° | 0.04
3: O1-C2-N3-C4 -1°; C2-N3-C4-C5 164°; O1-C2-N10-C11 165°; C2-N10-C11-C12 -20° | 3.95
4: O1-C2-N3-C4 0°; C2-N3-C4-C5 168°; O1-C2-N10-C11 170°; C2-N10-C11-C12 -27° | 3.96

O=C(Nc1ccccc1)Nc1ccccc1/N=N/[C@H]1CCCS1:

1: O1-C2-N3-C4 -2°; C2-N3-C4-C5 -14°; O1-C2-N10-C11 -23°; C2-N10-C11-C12 28°; C15-C16-N17-N18 161°; hydrogen bond N10-H···N18 1.82 Å | 0.00
2: O1-C2-N3-C4 -172°; C2-N3-C4-C5 115°; O1-C2-N10-C11 1°; C2-N10-C11-C12 -7°; C15-C16-N17-N18 -2° | 0.76
3: O1-C2-N3-C4 3°; C2-N3-C4-C5 170°; O1-C2-N10-C11 0°; C2-N10-C11-C12 0°; C15-C16-N17-N18 1°; hydrogen bond N10-H···N17 2.12 Å | 1.45
4: O1-C2-N3-C4 0°; C2-N3-C4-C5 -171°; O1-C2-N10-C11 2°; C2-N10-C11-C12 6°; C15-C16-N17-N18 -3°; hydrogen bond N10-H···N17 2.13 Å | 2.49
5: O1-C2-N3-C4 1°; C2-N3-C4-C5 176°; O1-C2-N10-C11 2°; C2-N10-C11-C12 -2°; C15-C16-N17-N18 -2°; hydrogen bond N10-H···N17 2.12 Å | 2.52

O=C(Nc1ccccc1)Nc1ccccc1NC(=O)n1cncn1:

1: O1-C2-N3-C4 -159°; C2-N3-C4-C5 -135°; O1-C2-N10-C11 6°; C2-N10-C11-C12 -32°; C15-C16-N17-C18 -127°; hydrogen bond N10-H···O19 1.93 Å | 0.00
2: O1-C2-N3-C4 20°; C2-N3-C4-C5 -19°; O1-C2-N10-C11 177°; C2-N10-C11-C12 -113°; C15-C16-N17-C18 46° | 0.31
3: O1-C2-N3-C4 7°; C2-N3-C4-C5 176°; O1-C2-N10-C11 167°; C2-N10-C11-C12 -99°; C15-C16-N17-C18 18° | 0.86
4: O1-C2-N3-C4 -1°; C2-N3-C4-C5 -178°; O1-C2-N10-C11 9°; C2-N10-C11-C12 26°; C15-C16-N17-C18 132°; hydrogen bond N10-H···O19 1.84 Å; hydrogen bond N17-H···N24 2.14 Å | 1.27
5: O1-C2-N3-C4 -3°; C2-N3-C4-C5 14°; O1-C2-N10-C11 -10°; C2-N10-C11-C12 -124°; C15-C16-N17-C18 -39°; hydrogen bond N17-H···O1 1.93 Å | 1.96